# Calculated conformers of Cc1cccc2cc(C(C)(C)C)[nH]c12 (isolated molecules, atoms numbered as in the SMILES, hydrogens last, ±0.1 kcal/mol)

| conformer | shape | energy above the lowest (kcal/mol) |
| --- | --- | --- |
| 1 | C7-C8-C9-C10 179° | 0.00 |
| 2 | C7-C8-C9-C10 0° | 0.06 |